# Reaction enthalpies from bond strengths (calculated, isolated molecules, 298.15 K, bond dissociation enthalpies in kJ/mol, ±2 kJ/mol)

CC(=O)NC1CCN(C(N)=O)C(=O)C1 + hydrogen peroxide, OO -> CC(=O)NO + NC(=O)N1CCC(O)CC1=O; broken N-C in CC(=O)NC1CCN(C(N)=O)C(=O)C1 391.9, O-O in hydrogen peroxide, OO 209.5; formed N-O in CC(=O)NO 294.1, C-O in NC(=O)N1CCC(O)CC1=O 391.5; ΔH 601.4 - 685.6 = -84.2 kJ/mol

O=CC1CCCC1C=O + ammonia, N -> formamide, NC=O + formylcyclopentane, O=CC1CCCC1; broken C-C in O=CC1CCCC1C=O 339.8, N-H in ammonia, N 448.6; formed C-N in formamide, NC=O 416.0, C-H in formylcyclopentane, O=CC1CCCC1 405.0; ΔH 788.4 - 821.0 = -32.6 kJ/mol